## Reaction thermochemistry (calculated, gas phase, 298.15 K, machine-learned potential, ±0.04 eV)

| reaction | type | reaction enthalpy (eV) | Gibbs energy of reaction (eV) |
| --- | --- | --- | --- |
| CC(C)CNS(=O)(=O)c1cccc([N+](=O)[O-])c1 + 3 [H][H] (hydrogen) → CC(C)CNS(=O)(=O)c1cccc(N)c1 + 2 O (water) | reduction of the nitro group with hydrogen | -4.858 | -4.725 |
| CC(C)CNS(=O)(=O)c1cccc([N+](=O)[O-])c1 + O[N+](=O)[O-] (nitric acid) → CC(C)CNS(=O)(=O)c1cccc([N+](=O)[O-])c1[N+](=O)[O-] + O (water) | nitration of the aromatic ring with nitric acid | -0.730 | -0.635 |
| CC(C)CNS(=O)(=O)c1cccc([N+](=O)[O-])c1 + ClCl (chlorine) → CC(C)CNS(=O)(=O)c1cc([N+](=O)[O-])ccc1Cl + Cl (hydrogen chloride) | chlorination of the aromatic ring | -1.142 | -1.094 |
| CC(C)CNS(=O)(=O)c1cccc([N+](=O)[O-])c1 + ClCl (chlorine) → CC(CCl)CNS(=O)(=O)c1cccc([N+](=O)[O-])c1 + Cl (hydrogen chloride) | chlorination of a saturated carbon | -1.278 | -1.218 |